# Acidities (computed, isolated molecules, 298.15 K, ±0.02 eV)

## CSCC(=O)c1cccc(F)c1

{"ion_formed": "CS[CH-]C(=O)c1cccc(F)c1", "atom": "C", "deprotonation_enthalpy_ev": 15.096}

## CSCC(=O)c1cccc(NC(C)=O)c1

{"ion_formed": "CSCC(=O)c1cccc([N-]C(C)=O)c1", "atom": "N", "deprotonation_enthalpy_ev": 14.817}
{"ion_formed": "CS[CH-]C(=O)c1cccc(NC(C)=O)c1", "atom": "C", "deprotonation_enthalpy_ev": 15.093}
{"ion_formed": "[CH2-]C(=O)Nc1cccc(C(=O)CSC)c1", "atom": "C", "deprotonation_enthalpy_ev": 15.606}

## CSCC(=O)c1cccc(S(C)(=O)=O)c1

{"ion_formed": "CS[CH-]C(=O)c1cccc(S(C)(=O)=O)c1", "atom": "C", "deprotonation_enthalpy_ev": 14.890}
{"ion_formed": "[CH2-]S(=O)(=O)c1cccc(C(=O)CSC)c1", "atom": "C", "deprotonation_enthalpy_ev": 15.548}

## CSCC(=O)c1cccc(S)c1

{"ion_formed": "CSCC(=O)c1cccc([S-])c1", "atom": "S", "deprotonation_enthalpy_ev": 14.430}
{"ion_formed": "CS[CH-]C(=O)c1cccc(S)c1", "atom": "C", "deprotonation_enthalpy_ev": 15.100}

## CSCC(=O)c1cccc(SC)c1

{"ion_formed": "CS[CH-]C(=O)c1cccc(SC)c1", "atom": "C", "deprotonation_enthalpy_ev": 15.139}

## CSCC(=O)c1cccc([N+](=O)[O-])c1

{"ion_formed": "CS[CH-]C(=O)c1cccc([N+](=O)[O-])c1", "atom": "C", "deprotonation_enthalpy_ev": 14.829}